# Isomers (calculated, gas phase, 298.15 K, from a machine-learned potential, ±0.3 kcal/mol)

## C11H11NO3

isomer: relative enthalpy (kcal/mol)
- O=C[C@@H](/C=C/CC(=O)O)c1ccncc1: 0.0
- O=C[C@@H](/C=C\CC(=O)O)c1ccncc1: 0.7

## C11H11N5O4

- CC(=O)n1nnc(O[C@@H](/C=C/c2cc[nH]c2)C(=O)O)n1: 0.0
- CC(=O)n1nnc(O[C@@H](/C=C\c2cc[nH]c2)C(=O)O)n1: 1.4